## Computed reaction enthalpies from bond strengths (isolated molecules, 298.15 K, bond dissociation enthalpies in kJ/mol, machine-learned potential, ±2 kJ/mol)

O=C(O)CC=CC(=O)CCO + bromine, BrBr → O=C(Br)CCO + O=C(O)CC=CBr: ΔH -29.2 kJ/mol
  broken: C-C in O=C(O)CC=CC(=O)CCO 409.6, Br-Br in bromine, BrBr 192.5
  formed: C-Br in O=C(Br)CCO 291.2, C-Br in O=C(O)CC=CBr 340.1

CC(C)(C)C=CC(=O)O + hydrogen, [H][H] → CC(C)(C)C=CC=O + water, O: ΔH 15.2 kJ/mol
  broken: C-O in CC(C)(C)C=CC(=O)O 454.4, H-H in hydrogen, [H][H] 435.4
  formed: C-H in CC(C)(C)C=CC=O 378.2, O-H in water, O 496.4

O=C(O)C=CC(=O)O + methane, C → acetic acid, CC(=O)O + acrylic acid, C=CC(=O)O: ΔH 10.4 kJ/mol
  broken: C-C in O=C(O)C=CC(=O)O 433.9, C-H in methane, C 438.0
  formed: C-C in acetic acid, CC(=O)O 392.3, C-H in acrylic acid, C=CC(=O)O 469.2

O=C(O)C=CF + water, O → O=C(O)C=CO + hydrogen fluoride, F: ΔH -52.5 kJ/mol
  broken: C-F in O=C(O)C=CF 522.6, O-H in water, O 496.4
  formed: C-O in O=C(O)C=CO 501.2, F-H in hydrogen fluoride, F 570.3